# Bonds broken and formed, calculated (gas phase, 298.15 K, bond dissociation enthalpies in kJ/mol, ±3 kJ/mol)

Cc1cccc2ccc(C(C)(C)C)cc12 + bromine, BrBr → bromomethane, CBr + CC(C)(C)c1ccc2cccc(Br)c2c1: ΔH -13.5 kJ/mol
  broken: C-C in Cc1cccc2ccc(C(C)(C)C)cc12 433.2, Br-Br in bromine, BrBr 192.5
  formed: C-Br in bromomethane, CBr 293.5, C-Br in CC(C)(C)c1ccc2cccc(Br)c2c1 345.7